**Vibrations, calculated (gas phase, harmonic)**

**COC(=O)[C@H]1C[C@H](c2ccccc2)OC1=O, C12H12O4**

Harmonic vibrations (cm^-1): 22, 31, 46, 76, 89, 114, 148, 205, 221, 240, 253, 312, 344, 407, 408, 480, 542, 575, 624, 626, 653, 701, 711, 730, 765, 793, 850, 862, 883, 926, 934, 967, 991, 1005, 1008, 1018, 1048, 1055, 1056, 1096, 1110, 1174, 1185, 1193, 1199, 1200, 1216, 1242, 1254, 1261, 1317, 1323, 1354, 1363, 1381, 1407, 1480, 1485, 1490, 1497, 1506, 1536, 1636, 1657, 1786, 1848, 3071, 3072, 3082, 3135, 3145, 3156, 3171, 3185, 3190, 3194, 3203, 3210
Zero-point energy: 6.058 eV
Entropy at 298.15 K (vibrations below 60 cm^-1 counted as 60): 501.7 J/(mol K)
Rotational constants (GHz): 1.482, 0.265, 0.237

**COC(=O)[C@H]1C[C@@H](c2ccccc2)OC1=O, C12H12O4**

Harmonic vibrations (cm^-1): 22, 35, 36, 79, 104, 120, 153, 205, 218, 247, 249, 298, 341, 402, 408, 494, 522, 566, 609, 624, 660, 701, 709, 716, 771, 795, 842, 859, 864, 932, 952, 968, 990, 1009, 1018, 1022, 1041, 1050, 1073, 1099, 1119, 1174, 1182, 1185, 1199, 1200, 1210, 1231, 1249, 1289, 1306, 1324, 1353, 1360, 1397, 1408, 1480, 1492, 1497, 1503, 1507, 1536, 1637, 1657, 1798, 1850, 3044, 3071, 3078, 3085, 3142, 3156, 3172, 3183, 3187, 3191, 3200, 3210
Zero-point energy: 6.055 eV
Entropy at 298.15 K (vibrations below 60 cm^-1 counted as 60): 500.4 J/(mol K)
Rotational constants (GHz): 1.427, 0.250, 0.242

**CO[C@H]1C[C@H](C#N)C(=O)O1, C6H7NO3**

Harmonic vibrations (cm^-1): 65, 85, 125, 140, 202, 213, 290, 391, 419, 490, 501, 581, 595, 707, 794, 815, 905, 960, 1009, 1051, 1057, 1101, 1148, 1165, 1188, 1197, 1254, 1296, 1302, 1370, 1390, 1405, 1485, 1494, 1502, 1521, 1873, 2306, 3030, 3078, 3080, 3098, 3111, 3168, 3168
Zero-point energy: 3.541 eV
Entropy at 298.15 K (vibrations below 60 cm^-1 counted as 60): 399.8 J/(mol K)
Rotational constants (GHz): 2.841, 0.912, 0.757

**CO[C@H]1C[C@@H](C#N)C(=O)O1, C6H7NO3**

Harmonic vibrations (cm^-1): 51, 99, 110, 143, 182, 223, 270, 392, 422, 485, 517, 536, 615, 664, 727, 814, 915, 987, 1021, 1050, 1078, 1108, 1174, 1188, 1189, 1202, 1259, 1291, 1300, 1368, 1392, 1431, 1488, 1501, 1503, 1521, 1868, 2306, 3023, 3029, 3061, 3095, 3112, 3161, 3169
Zero-point energy: 3.536 eV
Entropy at 298.15 K (vibrations below 60 cm^-1 counted as 60): 402.1 J/(mol K)
Rotational constants (GHz): 2.826, 0.862, 0.710

**CO[C@H]1C[C@@H](C(=O)O)C(=O)O1, C6H8O5**

Harmonic vibrations (cm^-1): 48, 72, 110, 123, 177, 223, 260, 287, 384, 424, 485, 513, 611, 632, 658, 686, 760, 786, 836, 910, 986, 1018, 1038, 1062, 1125, 1182, 1188, 1200, 1221, 1239, 1268, 1281, 1312, 1356, 1400, 1432, 1447, 1489, 1502, 1503, 1520, 1805, 1847, 3029, 3032, 3042, 3098, 3112, 3164, 3169, 3535
Zero-point energy: 4.004 eV
Entropy at 298.15 K (vibrations below 60 cm^-1 counted as 60): 418.4 J/(mol K)
Rotational constants (GHz): 2.290, 0.711, 0.574

**CO[C@H]1C[C@@H](C(C)(C)C)C(=O)O1, C9H16O3**

Harmonic vibrations (cm^-1): 43, 84, 102, 111, 173, 194, 225, 246, 262, 277, 281, 304, 320, 371, 404, 441, 485, 511, 554, 610, 662, 723, 785, 835, 921, 953, 954, 965, 977, 1011, 1031, 1042, 1068, 1079, 1121, 1173, 1183, 1188, 1204, 1225, 1264, 1266, 1289, 1311, 1324, 1364, 1391, 1402, 1405, 1426, 1433, 1483, 1487, 1493, 1499, 1500, 1502, 1514, 1517, 1521, 1530, 1841, 3009, 3011, 3023, 3024, 3029, 3036, 3079, 3096, 3101, 3104, 3105, 3110, 3124, 3141, 3144, 3161
Zero-point energy: 6.643 eV
Entropy at 298.15 K (vibrations below 60 cm^-1 counted as 60): 462.5 J/(mol K)
Rotational constants (GHz): 1.772, 0.590, 0.506